## Effects of one substituent, calculated (gas phase, 298.15 K, from a machine-learned potential, ±0.02 eV)

### Bond dissociation enthalpy

substituent,molecule,product,bond dissociation enthalpy (eV)
methylthio,CSCC(=O)NCCC(C)=O,CS[CH]C(=O)NCCC(C)=O + [H],3.874
2-furyl,CC(=O)CCNC(=O)Cc1ccco1,CC(=O)CCNC(=O)[CH]c1ccco1 + [H],3.591
H,CC(=O)CCNC(C)=O,[CH2]C(=O)NCCC(C)=O + [H],4.267
chloro,CC(=O)CCNC(=O)CCl,CC(=O)CCNC(=O)[CH]Cl + [H],4.037
cyclobutyl,CC(=O)CCNC(=O)CC1CCC1,CC(=O)CCNC(=O)[CH]C1CCC1 + [H],4.073
2-hydroxyethyl,CC(=O)CCNC(=O)CCCO,CC(=O)CCNC(=O)[CH]CCO + [H],4.140

substituent,molecule,product,bond dissociation enthalpy (eV)
cyanomethyl,CCCC(=N)CC#N,CC[CH]C(=N)CC#N + [H],3.896
ethyl,CCCC(=N)CC,CC[CH]C(=N)CC + [H],3.881
H,CCCC=N,CC[CH]C=N + [H],3.826
methoxy,CCCC(=N)OC,CC[CH]C(=N)OC + [H],4.030
chloromethyl,CCCC(=N)CCl,CC[CH]C(=N)CCl + [H],3.884
propargyl,C#CCC(=N)CCC,C#CCC(=N)[CH]CC + [H],3.906
phenyl,CCCC(=N)c1ccccc1,CC[CH]C(=N)c1ccccc1 + [H],3.874
allyl,C=CCC(=N)CCC,C=CCC(=N)[CH]CC + [H],3.864

### Imine formation with methylamine with CN

substituent,molecule,product,reaction enthalpy (eV)
methoxycarbonyl,COC(=O)C(O)C(=O)Cc1ccc(Cl)cc1,CN=C(Cc1ccc(Cl)cc1)C(O)C(=O)OC + O,-0.061
cyanomethyl,N#CCC(O)C(=O)Cc1ccc(Cl)cc1,CN=C(Cc1ccc(Cl)cc1)C(O)CC#N + O,-0.115
isopropenyl,C=C(C)C(O)C(=O)Cc1ccc(Cl)cc1,C=C(C)C(O)C(Cc1ccc(Cl)cc1)=NC + O,-0.050
bromo,O=C(Cc1ccc(Cl)cc1)C(O)Br,CN=C(Cc1ccc(Cl)cc1)C(O)Br + O,-0.134
silyl,O=C(Cc1ccc(Cl)cc1)C(O)[SiH3],CN=C(Cc1ccc(Cl)cc1)C(O)[SiH3] + O,-0.040
H,O=C(CO)Cc1ccc(Cl)cc1,CN=C(CO)Cc1ccc(Cl)cc1 + O,-0.084